Effects of one substituent (calculated, isolated molecules, 298.15 K, from a machine-learned potential, ±3 kJ/mol):

Bond dissociation enthalpy

substituent      molecule                 product                          bond dissociation enthalpy (kJ/mol)
4-methoxyphenyl  COc1ccc(C(O)CC2CCC2)cc1  COc1ccc([C](O)CC2CCC2)cc1 + [H]  354.4
2-hydroxyethyl   OCCC(O)CC1CCC1           OCC[C](O)CC1CCC1 + [H]           386.8
amino            NC(O)CC1CCC1             N[C](O)CC1CCC1 + [H]             395.0
tert-butyl       CC(C)(C)C(O)CC1CCC1      CC(C)(C)[C](O)CC1CCC1 + [H]      395.1
H                OCCC1CCC1                O[CH]CC1CCC1 + [H]               397.4

Deprotonation enthalpy

substituent     molecule                    product                         deprotonation enthalpy (kJ/mol)
nitro           CN(C[N+](=O)[O-])C(=O)CC#N  CN([CH-][N+](=O)[O-])C(=O)CC#N  1398.5
formyl          CN(CC=O)C(=O)CC#N           CN([CH-]C=O)C(=O)CC#N           1407.9
acetyl          CC(=O)CN(C)C(=O)CC#N        CC(=O)[CH-]N(C)C(=O)CC#N        1423.3
methylsulfonyl  CN(CS(C)(=O)=O)C(=O)CC#N    CN([CH-]S(C)(=O)=O)C(=O)CC#N    1444.6
carbamoyl       CN(CC(N)=O)C(=O)CC#N        CN([CH-]C(N)=O)C(=O)CC#N        1470.2

Proton affinity

substituent  molecule                                product                                     proton affinity (kJ/mol)
cyano        N#CCNS(=O)(=O)c1cccc(C2CC2)c1           N#CCNS(=O)(=[OH+])c1cccc(C2CC2)c1           806.3
nitro        O=[N+]([O-])CNS(=O)(=O)c1cccc(C2CC2)c1  O=[N+]([O-])CNS(=O)(=[OH+])c1cccc(C2CC2)c1  815.8
tert-butyl   CC(C)(C)CNS(=O)(=O)c1cccc(C2CC2)c1      CC(C)(C)CNS(=O)(=[OH+])c1cccc(C2CC2)c1      847.5
acetoxy      CC(=O)OCNS(=O)(=O)c1cccc(C2CC2)c1       CC(=O)OCNS(=O)(=[OH+])c1cccc(C2CC2)c1       859.5
acetyl       CC(=O)CNS(=O)(=O)c1cccc(C2CC2)c1        CC(=O)CNS(=O)(=[OH+])c1cccc(C2CC2)c1        866.8